Computed positions (Å) and forces (eV/Å, ±0.009), distorted molecules. Atoms in the order of the SMILES, hydrogens last

O=CN(CS)Cc1ccco1

Energy above the relaxed shape: 3.703 eV

Positions:
O1 -0.157 3.438 0.701
C2 -0.646 2.478 0.762
N3 -0.279 1.397 -0.012
C4 0.905 1.440 -0.857
S5 0.291 2.051 -2.560
C6 -1.079 0.164 -0.072
C7 -0.335 -1.137 0.317
C8 0.078 -2.228 -0.355
C9 0.619 -3.035 0.351
C10 0.674 -2.447 1.629
O11 0.018 -1.272 1.658
H12 -1.544 2.203 1.344
H13 1.273 0.575 -1.065
H14 1.517 2.193 -0.496
H15 0.012 3.323 -2.106
H16 -1.495 0.046 -1.051
H17 -1.932 0.239 0.614
H18 -0.101 -2.252 -1.552
H19 1.198 -4.020 0.177
H20 0.942 -2.794 2.653

Forces:
O1 7.156 14.549 -0.211
C2 -6.936 -13.880 -0.174
N3 0.564 -2.555 0.091
C4 -5.590 5.319 -0.319
S5 0.384 0.719 0.659
C6 0.803 -0.792 1.245
C7 -1.402 3.453 0.966
C8 -7.137 9.150 -13.453
C9 8.670 -10.834 10.451
C10 0.170 -1.591 2.129
O11 0.057 -0.455 -2.337
H12 -0.126 0.097 0.347
H13 2.462 -5.274 -0.707
H14 1.568 1.013 0.639
H15 0.193 -0.941 -0.308
H16 -0.094 -0.149 -0.744
H17 0.203 0.329 -0.052
H18 0.433 -0.116 3.077
H19 -1.408 1.864 0.027
H20 0.028 0.094 -1.327

OCC=C=CCB(O)O

Energy above the relaxed shape: 0.202 eV

Positions:
O1 0.970 0.716 -1.871
C2 1.355 1.913 -1.236
C3 0.940 1.942 0.241
C4 -0.008 1.219 0.758
C5 -0.968 0.414 1.125
C6 -0.793 -0.994 1.515
B7 -0.887 -1.982 0.248
O8 -1.243 -3.269 0.506
O9 -0.670 -1.567 -1.000
H10 1.602 0.057 -1.583
H11 2.402 2.135 -1.384
H12 0.797 2.721 -1.790
H13 1.503 2.663 0.854
H14 -1.993 0.838 1.052
H15 0.176 -1.142 1.876
H16 -1.500 -1.342 2.273
H17 -1.269 -3.793 -0.317
H18 -0.405 -0.640 -1.153

Forces:
O1 0.153 -0.320 -0.106
C2 -1.707 1.092 -0.069
C3 1.296 1.006 -0.317
C4 -0.055 -0.268 -0.227
C5 -1.118 1.063 -0.097
C6 -1.339 -0.974 -0.827
B7 -0.513 0.600 1.252
O8 0.062 -0.603 -0.846
O9 0.411 0.353 -1.249
H10 0.040 -0.294 -0.079
H11 0.381 -0.122 0.228
H12 0.502 -0.678 0.608
H13 -0.323 -0.341 -0.162
H14 0.650 -0.438 0.121
H15 1.621 -0.208 0.856
H16 0.106 0.215 -0.049
H17 0.019 0.368 0.666
H18 -0.190 -0.451 0.298

CP(C)(=O)C/C=C\CC(N)=O

Energy above the relaxed shape: 6.599 eV

Positions:
C1 -0.883 -2.072 -1.104
P2 0.386 -0.936 -1.124
C3 1.130 -1.054 -2.689
O4 1.309 -0.830 -0.082
C5 -0.234 0.656 -1.374
C6 -1.368 0.891 -0.107
C7 -1.084 1.524 1.063
C8 0.201 1.720 1.545
C9 0.627 1.038 2.964
N10 1.222 -0.027 2.753
O11 0.029 1.694 3.827
H12 -1.512 -1.943 -0.205
H13 -0.517 -2.993 -1.032
H14 -1.651 -1.937 -1.806
H15 1.916 -0.462 -2.811
H16 1.667 -2.157 -2.727
H17 0.343 -1.011 -3.456
H18 -1.081 0.754 -2.081
H19 0.107 1.544 -1.369
H20 -2.550 0.797 -0.336
H21 -1.970 1.553 1.716
H22 0.993 1.573 0.783
H23 0.148 2.969 1.699
H24 1.324 -0.417 1.825
H25 1.205 -0.507 3.427

Forces:
C1 -3.130 2.276 2.177
P2 -1.120 2.762 -4.630
C3 -1.188 -6.944 -0.899
O4 4.235 -0.982 5.720
C5 -9.364 -3.422 2.165
C6 -1.346 0.661 -0.947
C7 -3.691 -3.575 -1.585
C8 4.537 4.613 1.184
C9 -6.861 9.297 -3.968
N10 2.753 3.136 -9.918
O11 1.843 -2.314 1.772
H12 0.692 0.149 0.186
H13 1.430 -3.917 -0.192
H14 -0.441 -0.003 -1.742
H15 2.890 3.056 -0.545
H16 -1.439 2.309 -0.229
H17 0.627 0.059 0.014
H18 0.842 -0.668 -0.710
H19 4.172 5.571 -0.046
H20 2.956 -0.087 0.167
H21 0.631 0.653 0.030
H22 -0.574 -0.112 0.206
H23 0.834 -3.032 0.195
H24 0.071 0.165 -0.239
H25 0.640 -9.649 11.835

CSSCc1cccs1

Energy above the relaxed shape: 2.430 eV

Positions:
C1 0.333 2.431 0.020
S2 2.017 1.826 -0.203
S3 2.195 0.701 1.272
C4 1.657 -1.081 0.787
C5 0.293 -1.169 0.392
C6 -0.167 -1.000 -0.950
C7 -1.601 -1.012 -1.056
C8 -2.174 -0.840 0.234
S9 -1.177 -1.064 1.398
H10 -0.087 3.206 -0.828
H11 0.164 2.875 0.847
H12 -0.560 1.660 -0.021
H13 2.287 -1.321 -0.102
H14 1.748 -1.639 1.660
H15 0.428 -1.040 -1.890
H16 -2.165 -0.957 -1.938
H17 -3.234 -0.967 0.397

Forces:
C1 -3.243 -2.133 -7.654
S2 -1.161 2.069 -3.089
S3 0.663 -2.989 3.463
C4 0.874 1.759 -1.403
C5 -3.684 1.106 -2.880
C6 -0.678 -1.275 0.214
C7 1.216 1.521 2.596
C8 -3.266 -0.902 -5.958
S9 5.273 -0.531 4.344
H10 1.716 -1.725 1.683
H11 -0.330 3.223 5.982
H12 2.195 0.703 -0.143
H13 -0.211 -0.254 1.124
H14 1.259 -0.990 1.465
H15 -0.071 0.076 1.180
H16 -0.516 0.002 -1.048
H17 -0.035 0.340 0.127

N#CC/C=[O+]\[O-]

Energy above the relaxed shape: 0.412 eV

Positions:
N1 -0.563 2.269 1.593
C2 -0.387 1.235 1.057
C3 -0.012 -0.062 0.504
C4 0.140 0.071 -0.926
O5 0.381 -1.022 -1.574
O6 0.396 -2.181 -0.862
H7 0.790 -0.486 0.923
H8 -0.922 -0.750 0.698
H9 0.212 0.932 -1.589

Forces:
N1 0.144 -2.086 -1.259
C2 0.327 2.366 1.875
C3 -5.521 1.428 -0.753
C4 0.920 -1.516 -1.921
O5 -0.235 0.240 0.223
O6 -0.001 0.606 -0.125
H7 3.110 -1.626 1.761
H8 1.499 0.610 -0.371
H9 -0.245 -0.022 0.570

CCC1=CCCC1

Energy above the relaxed shape: 6.569 eV

Positions:
C1 -1.748 0.503 -1.970
C2 -1.605 0.423 -0.475
C3 -0.422 0.053 0.151
C4 0.871 -0.181 -0.764
C5 1.958 -0.431 0.194
C6 1.322 -0.562 1.375
C7 -0.049 0.053 1.458
H8 -0.913 1.124 -2.335
H9 -1.436 -0.577 -2.478
H10 -2.833 0.682 -2.419
H11 -2.443 -0.093 -0.209
H12 -1.864 1.654 -0.008
H13 0.792 -0.172 -1.680
H14 2.586 0.389 0.154
H15 2.569 -1.352 -0.146
H16 1.103 -1.691 2.021
H17 1.869 -0.069 2.569
H18 -0.766 -0.441 2.232
H19 0.072 1.077 1.928

Forces:
C1 0.716 -2.562 -2.749
C2 -2.940 5.488 -0.503
C3 5.918 -1.185 -8.506
C4 -5.877 0.638 12.517
C5 3.116 -2.486 -6.240
C6 -1.934 -3.223 14.283
C7 -0.012 0.879 5.638
H8 -0.956 0.347 -0.429
H9 -0.852 2.312 1.410
H10 2.508 0.176 1.278
H11 -2.214 -1.525 1.687
H12 0.498 -3.185 -1.198
H13 -0.226 0.025 -9.073
H14 1.755 1.655 0.080
H15 -0.657 1.362 0.698
H16 1.147 2.505 -2.887
H17 -0.690 -1.173 -3.741
H18 1.165 0.415 -1.440
H19 -0.463 -0.459 -0.827

CSCC(=O)O[C@H](C)CC(F)F

Energy above the relaxed shape: 1.435 eV

Positions:
C1 1.710 2.580 1.523
S2 2.125 2.037 -0.144
C3 2.447 0.287 0.180
C4 1.182 -0.393 0.620
O5 0.887 -0.603 1.769
O6 0.397 -0.681 -0.430
C7 -0.938 -1.148 -0.128
C8 -0.937 -2.655 -0.018
C9 -1.807 -0.637 -1.258
C10 -1.814 0.865 -1.342
F11 -2.491 1.546 0.148
F12 -2.624 1.260 -2.362
H13 1.530 3.650 1.457
H14 0.813 2.086 1.890
H15 2.539 2.396 2.202
H16 2.804 -0.132 -0.757
H17 3.202 0.181 0.956
H18 -1.240 -0.700 0.818
H19 -0.281 -2.973 0.789
H20 -0.599 -3.103 -0.951
H21 -1.944 -3.013 0.196
H22 -2.835 -0.970 -1.111
H23 -1.450 -1.033 -2.209
H24 -0.832 1.309 -1.490

Forces:
C1 -0.036 -0.010 -0.002
S2 0.002 -0.003 0.000
C3 0.022 0.008 0.016
C4 0.044 0.037 0.096
O5 -0.010 -0.024 -0.025
O6 -0.064 0.006 -0.109
C7 0.056 -0.023 0.177
C8 -0.031 0.002 -0.035
C9 -0.493 0.425 0.927
C10 -1.593 0.829 0.939
F11 1.868 -1.894 -3.955
F12 0.448 -0.031 1.416
H13 -0.008 0.006 -0.002
H14 0.002 0.008 -0.016
H15 0.024 -0.004 0.003
H16 0.007 -0.008 -0.013
H17 -0.021 0.002 -0.017
H18 -0.029 0.030 -0.058
H19 -0.001 0.018 -0.004
H20 0.010 -0.022 -0.015
H21 0.008 0.002 0.000
H22 0.022 -0.052 -0.019
H23 0.033 0.202 -0.100
H24 -0.256 0.499 0.797

OCCC=C=CCF

Energy above the relaxed shape: 0.241 eV

Positions:
O1 1.903 0.733 0.403
C2 1.128 1.860 0.641
C3 -0.178 1.826 -0.149
C4 -1.103 0.763 0.324
C5 -1.124 -0.444 -0.275
C6 -1.108 -1.602 -0.789
C7 -0.116 -2.666 -0.434
F8 0.763 -2.183 0.528
H9 1.360 -0.062 0.574
H10 1.738 2.689 0.335
H11 0.898 1.958 1.718
H12 0.040 1.716 -1.208
H13 -0.699 2.851 -0.015
H14 -1.677 0.896 1.224
H15 -1.853 -1.891 -1.583
H16 -0.597 -3.552 -0.013
H17 0.497 -2.981 -1.262

Forces:
O1 0.054 -1.330 -0.007
C2 -0.706 -0.099 0.534
C3 -0.825 2.356 0.205
C4 0.272 -2.363 -1.197
C5 -0.145 4.060 2.220
C6 -0.840 -2.779 -2.219
C7 0.089 0.033 0.650
F8 -0.005 -0.018 0.084
H9 0.424 0.489 -0.108
H10 0.121 0.546 -0.102
H11 0.075 0.106 -0.287
H12 0.039 -0.087 -0.034
H13 0.795 -1.447 -0.235
H14 -0.112 0.092 0.183
H15 0.810 0.323 0.829
H16 -0.097 0.100 -0.009
H17 0.049 0.018 -0.508